# Electron affinities of radicals (calculated, isolated molecules, 298.15 K, machine-learned potential, ±0.6 kcal/mol)

| radical | anion | electron affinity (kcal/mol) |
| --- | --- | --- |
| O=C(Nc1csnn1)c1cccc2c1[N]CC2 | O=C(Nc1csnn1)c1cccc2c1[N-]CC2 | 56.7 |
| O=C([N]c1csnn1)c1cccc2c1NCC2 | O=C([N-]c1csnn1)c1cccc2c1NCC2 | 78.6 |